Conformers of C/N=C(/Br)CS(C)(=O)=O, computed (isolated molecules, atoms numbered as in the SMILES, hydrogens last, ±0.4 kJ/mol):

conformer: shape | ΔE (kJ/mol)
- 1: N2-C3-C5-S6 -81°; C3-C5-S6-C7 -63° | 0.0
- 2: N2-C3-C5-S6 96°; C3-C5-S6-C7 -54° | 11.9
- 3: N2-C3-C5-S6 90°; C3-C5-S6-C7 177° | 13.2